Conformers, calculated (isolated molecules, atoms numbered as in the SMILES, hydrogens last, from a machine-learned potential, ±0.1 kcal/mol):

**C[S@](=O)C[C@H](CF)CC=O**

| conformer | shape | ΔE (kcal/mol) |
| --- | --- | --- |
| 1 | C1-S2-C4-C5 -180°; S2-C4-C5-C6 65°; C4-C5-C6-F7 56°; C4-C5-C8-C9 -61°; C5-C8-C9-O10 -12° | 0.00 |
| 2 | C1-S2-C4-C5 62°; S2-C4-C5-C6 -180°; C4-C5-C6-F7 58°; C4-C5-C8-C9 -93°; C5-C8-C9-O10 -31° | 0.00 |
| 3 | C1-S2-C4-C5 171°; S2-C4-C5-C6 -168°; C4-C5-C6-F7 -60°; C4-C5-C8-C9 -167°; C5-C8-C9-O10 1° | 0.16 |
| 4 | C1-S2-C4-C5 169°; S2-C4-C5-C6 -179°; C4-C5-C6-F7 175°; C4-C5-C8-C9 57°; C5-C8-C9-O10 0° | 0.32 |
| 5 | C1-S2-C4-C5 -175°; S2-C4-C5-C6 -69°; C4-C5-C6-F7 180°; C4-C5-C8-C9 -69°; C5-C8-C9-O10 0° | 0.57 |

**C[S@](=O)C[C@@H](CF)CC=O**

| conformer | shape | ΔE (kcal/mol) |
| --- | --- | --- |
| 1 | C1-S2-C4-C5 76°; S2-C4-C5-C6 84°; C4-C5-C6-F7 66°; C4-C5-C8-C9 70°; C5-C8-C9-O10 3° | 0.00 |
| 2 | C1-S2-C4-C5 179°; S2-C4-C5-C6 161°; C4-C5-C6-F7 59°; C4-C5-C8-C9 165°; C5-C8-C9-O10 -3° | 0.18 |
| 3 | C1-S2-C4-C5 -180°; S2-C4-C5-C6 175°; C4-C5-C6-F7 -63°; C4-C5-C8-C9 -53°; C5-C8-C9-O10 -18° | 0.25 |
| 4 | C1-S2-C4-C5 170°; S2-C4-C5-C6 -84°; C4-C5-C6-F7 -61°; C4-C5-C8-C9 61°; C5-C8-C9-O10 6° | 0.56 |
| 5 | C1-S2-C4-C5 180°; S2-C4-C5-C6 180°; C4-C5-C6-F7 -57°; C4-C5-C8-C9 87°; C5-C8-C9-O10 26° | 0.64 |

**C=C(/C=C/[SiH3])S(C)(=O)=O**

| conformer | shape | ΔE (kcal/mol) |
| --- | --- | --- |
| 1 | C1-C2-C3-C4 -170°; C1-C2-S6-C7 -112° | 0.00 |
| 2 | C1-C2-C3-C4 36°; C1-C2-S6-C7 -113° | 0.72 |
| 3 | C1-C2-C3-C4 -24°; C1-C2-S6-C7 -106° | 1.99 |

**C=C(/C=C\[SiH3])S(C)(=O)=O**

| conformer | shape | ΔE (kcal/mol) |
| --- | --- | --- |
| 1 | C1-C2-C3-C4 -47°; C1-C2-S6-C7 113° | 0.00 |
| 2 | C1-C2-C3-C4 -38°; C1-C2-S6-C7 -105° | 1.83 |